Conformers (computed, isolated molecules, atoms numbered as in the SMILES, hydrogens last, ±0.004 eV)

COC[C@@H]1C[C@@H]1C(=O)OC

conformer,shape,energy above the lowest (eV)
1,C1-O2-C3-C4 -177°; O2-C3-C4-C5 142°; C5-C6-C7-O8 -18°; C6-C7-O9-C10 178°,0.000
2,C1-O2-C3-C4 -74°; O2-C3-C4-C5 165°; C5-C6-C7-O8 -18°; C6-C7-O9-C10 179°,0.032
3,C1-O2-C3-C4 179°; O2-C3-C4-C5 -87°; C5-C6-C7-O8 -22°; C6-C7-O9-C10 180°,0.053
4,C1-O2-C3-C4 67°; O2-C3-C4-C5 137°; C5-C6-C7-O8 -14°; C6-C7-O9-C10 178°,0.059
5,C1-O2-C3-C4 -180°; O2-C3-C4-C5 140°; C5-C6-C7-O8 159°; C6-C7-O9-C10 -177°,0.093

COC[C@@H]1C[C@H]1C(=O)OC

conformer,shape,energy above the lowest (eV)
1,C1-O2-C3-C4 -180°; O2-C3-C4-C5 33°; C5-C6-C7-O8 34°; C6-C7-O9-C10 179°,0.000
2,C1-O2-C3-C4 178°; O2-C3-C4-C5 149°; C5-C6-C7-O8 30°; C6-C7-O9-C10 -179°,0.008
3,C1-O2-C3-C4 -69°; O2-C3-C4-C5 161°; C5-C6-C7-O8 27°; C6-C7-O9-C10 -179°,0.024
4,C1-O2-C3-C4 69°; O2-C3-C4-C5 143°; C5-C6-C7-O8 33°; C6-C7-O9-C10 -180°,0.033

CO[C@@]12S[C@@H]1N[C@@H](Br)N2C(C)=O

conformer,shape,energy above the lowest (eV)
1,C1-O2-C3-S4 -154°; C7-N9-C10-C11 -171°,0.000
2,C1-O2-C3-S4 -40°; C7-N9-C10-C11 -173°,0.022
3,C1-O2-C3-S4 47°; C7-N9-C10-C11 7°,0.033
4,C1-O2-C3-S4 55°; C7-N9-C10-C11 17°,0.081
5,C1-O2-C3-S4 -161°; C7-N9-C10-C11 10°,0.130

CC(C)[C@@H]1C[C@H](C(C)(C)C)CO1

conformer,shape,energy above the lowest (eV)
1,C1-C2-C4-C5 176°; C5-C6-C7-C8 67°,0.000
2,C1-C2-C4-C5 -65°; C5-C6-C7-C8 -55°,0.028
3,C1-C2-C4-C5 61°; C5-C6-C7-C8 -56°,0.038

CS/C(=N/O)n1ccc(C(=O)OCP(C)C)n1

conformer,shape,energy above the lowest (eV)
1,C1-S2-C3-N4 2°; C3-N4-O5-H21 -179°; S2-C3-N6-C7 170°; C8-C9-C10-O11 -10°; C9-C10-O12-C13 173°,0.000
2,C1-S2-C3-N4 0°; C3-N4-O5-H21 -179°; S2-C3-N6-C7 172°; C8-C9-C10-O11 -1°; C9-C10-O12-C13 -179°,0.006
3,C1-S2-C3-N4 -5°; C3-N4-O5-H21 6°; S2-C3-N6-C7 -9°; C8-C9-C10-O11 3°; C9-C10-O12-C13 -176°; hydrogen bond O5-H···N17 1.75 Å,0.018
4,C1-S2-C3-N4 0°; C3-N4-O5-H21 0°; S2-C3-N6-C7 0°; C8-C9-C10-O11 -2°; C9-C10-O12-C13 178°; hydrogen bond O5-H···N17 1.74 Å,0.018
5,C1-S2-C3-N4 -3°; C3-N4-O5-H21 2°; S2-C3-N6-C7 -4°; C8-C9-C10-O11 -179°; C9-C10-O12-C13 -178°; hydrogen bond O5-H···N17 1.75 Å,0.062

CCC(=S)OCc1ccc(N)cc1

conformer,shape,energy above the lowest (eV)
1,C1-C2-C3-S4 -102°; C2-C3-O5-C6 -178°; C3-O5-C6-C7 180°; O5-C6-C7-C8 75°; C9-C10-N11-H23 -28°,0.000
2,C1-C2-C3-S4 -95°; C2-C3-O5-C6 -172°; C3-O5-C6-C7 83°; O5-C6-C7-C8 62°; C9-C10-N11-H23 26°,0.003
3,C1-C2-C3-S4 101°; C2-C3-O5-C6 180°; C3-O5-C6-C7 85°; O5-C6-C7-C8 66°; C9-C10-N11-H23 -158°,0.013
4,C1-C2-C3-S4 103°; C2-C3-O5-C6 -179°; C3-O5-C6-C7 88°; O5-C6-C7-C8 70°; C9-C10-N11-H23 26°,0.016
5,C1-C2-C3-S4 95°; C2-C3-O5-C6 -15°; C3-O5-C6-C7 -72°; O5-C6-C7-C8 150°; C9-C10-N11-H23 157°,0.326